Proton affinities (computed, gas phase, 298.15 K, ±0.02 eV)

**CCC1CCCC1N**

{"ion_formed": "CCC1CCCC1[NH3+]", "atom": "N", "proton_affinity_ev": 9.716}

**CCC1CCCC1O**

{"ion_formed": "CCC1CCCC1[OH2+]", "atom": "O", "proton_affinity_ev": 8.421}

**CCC1CCCC1OC**

{"ion_formed": "CCC1CCCC1[OH+]C", "atom": "O", "proton_affinity_ev": 8.732}

**CCC1CCCC1S**

{"ion_formed": "CCC1CCCC1[SH2+]", "atom": "S", "proton_affinity_ev": 8.503}

**CN(C)C1CCCC1N**

{"ion_formed": "C[NH+](C)C1CCCC1N", "atom": "N", "proton_affinity_ev": 10.355}
{"ion_formed": "CN(C)C1CCCC1[NH3+]", "atom": "N", "proton_affinity_ev": 10.036}

**CN(C)C1CCCC1S**

{"ion_formed": "C[NH+](C)C1CCCC1S", "atom": "N", "proton_affinity_ev": 10.072}

**COC1CCCC1Br**

{"ion_formed": "C[OH+]C1CCCC1Br", "atom": "O", "proton_affinity_ev": 8.584}

**COC1CCCC1C#N**

{"ion_formed": "COC1CCCC1C#[NH+]", "atom": "N", "proton_affinity_ev": 8.588}
{"ion_formed": "C[OH+]C1CCCC1C#N", "atom": "O", "proton_affinity_ev": 8.369}

**COC1CCCC1CN**

{"ion_formed": "COC1CCCC1C[NH3+]", "atom": "N", "proton_affinity_ev": 10.091}

**COC1CCCC1N**

{"ion_formed": "COC1CCCC1[NH3+]", "atom": "N", "proton_affinity_ev": 9.876}

**COC1CCCC1SC**

{"ion_formed": "COC1CCCC1[SH+]C", "atom": "S", "proton_affinity_ev": 9.128}
{"ion_formed": "C[OH+]C1CCCC1SC", "atom": "O", "proton_affinity_ev": 8.895}

**COOC1CCCC1**

{"ion_formed": "CO[OH+]C1CCCC1", "atom": "O", "proton_affinity_ev": 8.272}
{"ion_formed": "C[OH+]OC1CCCC1", "atom": "O", "proton_affinity_ev": 8.123}